Effects of one substituent, calculated (gas phase)

**Length of the C-O bond**

| substituent | molecule | length of the C-O bond (Å) |
| --- | --- | --- |
| cyanomethyl | N#CCN(C(=O)O)c1ccc(Cl)cc1 | 1.346 |
| methyl | CN(C(=O)O)c1ccc(Cl)cc1 | 1.356 |
| H | O=C(O)Nc1ccc(Cl)cc1 | 1.355 |
| silyl | O=C(O)N([SiH3])c1ccc(Cl)cc1 | 1.344 |
| nitro | O=C(O)N(c1ccc(Cl)cc1)[N+](=O)[O-] | 1.314 |
| ethyl | CCN(C(=O)O)c1ccc(Cl)cc1 | 1.353 |

**Length of the C=O bond**

| substituent | molecule | length of the C=O bond (Å) |
| --- | --- | --- |
| benzyl | C=Cc1cccc(C(=O)CCc2ccccc2)c1 | 1.217 |
| acetyl | C=Cc1cccc(C(=O)CC(C)=O)c1 | 1.215 |
| vinyl | C=CCC(=O)c1cccc(C=C)c1 | 1.214 |
| amino | C=Cc1cccc(C(=O)CN)c1 | 1.214 |
| mercapto | C=Cc1cccc(C(=O)CS)c1 | 1.215 |
| formyl | C=Cc1cccc(C(=O)CC=O)c1 | 1.213 |
| aminomethyl | C=Cc1cccc(C(=O)CCN)c1 | 1.217 |
| carboxy | C=Cc1cccc(C(=O)CC(=O)O)c1 | 1.223 |

**Length of the N-O bond**

| substituent | molecule | length of the N-O bond (Å) |
| --- | --- | --- |
| carbamoyl | NC(=O)N1CCCO1 | 1.416 |
| chloro | ClN1CCCO1 | 1.384 |
| aminomethyl | NCN1CCCO1 | 1.454 |
| cyanomethyl | N#CCN1CCCO1 | 1.448 |
| cyano | N#CN1CCCO1 | 1.458 |
| methoxycarbonyl | COC(=O)N1CCCO1 | 1.407 |
| carboxy | O=C(O)N1CCCO1 | 1.420 |
| methylthio | CSN1CCCO1 | 1.433 |